## Bond strengths, calculated (isolated molecules, 298.15 K, some bonds left out, from a machine-learned potential, ±1.9 kJ/mol)

### CS(=O)(=O)COCN

bond: radicals formed, bond dissociation enthalpy (kJ/mol)
- C-S: C[S](=O)=O + [CH2]OCN, 280.5
- C-S: [CH3] + NCOC[S](=O)=O, 293.7
- C-O: [CH2]S(C)(=O)=O + NC[O], 363.1
- C-O: CS(=O)(=O)C[O] + [CH2]N, 363.6
- C-N: [CH2]OCS(C)(=O)=O + [NH2], 377.4
- C-H: CS(=O)(=O)CO[CH]N + [H], 397.0
- C-H: CS(=O)(=O)[CH]OCN + [H], 399.7
- N-H: CS(=O)(=O)COC[NH] + [H], 426.1
- C-H: [CH2]S(=O)(=O)COCN + [H], 435.2

### O=S(=O)(CS)NCCl

- C-S: O=[S](=O)NCCl + [CH2]S, 290.2
- N-S: O=[S](=O)CS + [NH]CCl, 320.8
- C-S: [CH2]S(=O)(=O)NCCl + [SH], 322.1
- C-Cl: [CH2]NS(=O)(=O)CS + [Cl], 339.1
- S-H: O=S(=O)(C[S])NCCl + [H], 370.7
- C-N: [NH]S(=O)(=O)CS + [CH2]Cl, 378.4
- C-H: O=S(=O)([CH]S)NCCl + [H], 390.0
- C-H: O=S(=O)(CS)N[CH]Cl + [H], 406.2
- N-H: O=S(=O)(CS)[N]CCl + [H], 447.7

### O=C1OC(F)CC1Cl

- C-Cl: O=C1[CH]CC(F)O1 + [Cl], 312.8
- C-H: O=C1OC(F)C[C]1Cl + [H], 378.3
- C-H: O=C1OC(F)[CH]C1Cl + [H], 423.8
- C-H: O=C1O[C](F)CC1Cl + [H], 428.5
- C-F: O=C1O[CH]CC1Cl + [F], 491.4

### CC(=NO)C(F)(F)F

- N-O: CC(=[N])C(F)(F)F + [OH], 268.1
- C-H: [CH2]C(=NO)C(F)(F)F + [H], 377.8
- C-C: C[C]=NO + F[C](F)F, 419.0
- C-C: [CH3] + ON=[C]C(F)(F)F, 428.1
- C-F: CC(=NO)[C](F)F + [F], 487.7

### O=C=NCB(O)O

- C-N: [N]=C=O + [CH2]B(O)O, 365.6
- C-H: O=C=N[CH]B(O)O + [H], 367.6
- C-B: [CH2]N=C=O + O[B]O, 409.1
- O-H: [O]B(O)CN=C=O + [H], 487.6
- B-O: O=C=NC[B]O + [OH], 628.0

### NCN=CCS

- C-S: [CH2]C=NCN + [SH], 267.4
- C-N: [CH2]N + [N]=CCS, 300.0
- C-N: [NH2] + [CH2]N=CCS, 320.2
- C-H: N[CH]N=CCS + [H], 323.3
- C-C: [CH]=NCN + [CH2]S, 351.3
- C-H: NCN=C[CH]S + [H], 352.8
- S-H: NCN=CC[S] + [H], 366.7
- C-H: NCN=[C]CS + [H], 406.4
- N-H: [NH]CN=CCS + [H], 424.2

### COCC=CCC(=O)O

- C-O: C[O] + [CH2]C=CCC(=O)O, 295.7
- C-C: [CH2]C=CCOC + O=[C]O, 326.3
- C-H: CO[CH]C=CCC(=O)O + [H], 339.4
- C-H: COCC=C[CH]C(=O)O + [H], 341.3
- C-O: [CH3] + [O]CC=CCC(=O)O, 351.5
- C-H: [CH2]OCC=CCC(=O)O + [H], 402.7
- C-C: [CH]=CCOC + [CH2]C(=O)O, 406.7
- C-C: [CH2]OC + [CH]=CCC(=O)O, 408.4
- C-O: COCC=CC[C]=O + [OH], 457.1
- O-H: COCC=CCC([O])=O + [H], 458.9
- C-H: COC[C]=CCC(=O)O + [H], 459.2
- C-H: COCC=[C]CC(=O)O + [H], 459.8

### O=C=CCB(O)O

- C-H: O=C=C[CH]B(O)O + [H], 344.6
- C-C: [CH]=C=O + [CH2]B(O)O, 368.7
- C-B: [CH2]C=C=O + O[B]O, 387.4
- C-H: O=C=[C]CB(O)O + [H], 415.4
- O-H: [O]B(O)CC=C=O + [H], 472.3
- B-O: O=C=CC[B]O + [OH], 630.0